**Tautomers (computed, gas phase, 298.15 K, machine-learned potential, ±0.4 kcal/mol)**

| tautomer A | tautomer B | ΔH (A to B) (kcal/mol) | ΔG (A to B) (kcal/mol) | B at equilibrium (%) |
| --- | --- | --- | --- | --- |
| CCCC=NC=CO | CCCC=NCC=O | 0.0 | -0.8 | 80 |